**Conformers, computed (isolated molecules, atoms numbered as in the SMILES, hydrogens last, ±0.1 kcal/mol)**

C#CC[C@](N)(C#N)CN(C)C:

{"conformer": "1", "shape": "C2-C3-C4-N5 60°; C3-C4-N5-H15 175°; C3-C4-C8-N9 -176°; C4-C8-N9-C10 -100°", "energy_above_the_lowest_kcal_per_mol": 0.00}
{"conformer": "2", "shape": "C2-C3-C4-N5 -179°; C3-C4-N5-H15 170°; C3-C4-C8-N9 -174°; C4-C8-N9-C10 -98°", "energy_above_the_lowest_kcal_per_mol": 0.31}
{"conformer": "3", "shape": "C2-C3-C4-N5 60°; C3-C4-N5-H15 -57°; C3-C4-C8-N9 61°; C4-C8-N9-C10 -135°", "energy_above_the_lowest_kcal_per_mol": 1.02}
{"conformer": "4", "shape": "C2-C3-C4-N5 -61°; C3-C4-N5-H15 172°; C3-C4-C8-N9 -176°; C4-C8-N9-C10 -97°", "energy_above_the_lowest_kcal_per_mol": 1.11}
{"conformer": "5", "shape": "C2-C3-C4-N5 -61°; C3-C4-N5-H15 168°; C3-C4-C8-N9 -174°; C4-C8-N9-C10 -97°", "energy_above_the_lowest_kcal_per_mol": 1.44}

C#CC[C@](N)(C#N)Cc1ccc(C)cc1:

{"conformer": "1", "shape": "C2-C3-C4-N5 59°; C3-C4-N5-H19 -60°; C3-C4-C8-C9 -177°; C4-C8-C9-C10 -86°", "energy_above_the_lowest_kcal_per_mol": 0.00}
{"conformer": "2", "shape": "C2-C3-C4-N5 -179°; C3-C4-N5-H19 -66°; C3-C4-C8-C9 -175°; C4-C8-C9-C10 -83°", "energy_above_the_lowest_kcal_per_mol": 0.53}
{"conformer": "3", "shape": "C2-C3-C4-N5 57°; C3-C4-N5-H19 -59°; C3-C4-C8-C9 56°; C4-C8-C9-C10 -98°", "energy_above_the_lowest_kcal_per_mol": 0.75}
{"conformer": "4", "shape": "C2-C3-C4-N5 -58°; C3-C4-N5-H19 56°; C3-C4-C8-C9 54°; C4-C8-C9-C10 -98°", "energy_above_the_lowest_kcal_per_mol": 1.35}
{"conformer": "5", "shape": "C2-C3-C4-N5 -62°; C3-C4-N5-H19 -62°; C3-C4-C8-C9 -178°; C4-C8-C9-C10 -86°", "energy_above_the_lowest_kcal_per_mol": 1.39}

C#CC[C@](N)(C#N)N(C)C:

{"conformer": "1", "shape": "C2-C3-C4-N5 50°; C3-C4-N5-H14 -55°; C3-C4-N8-C9 52°", "energy_above_the_lowest_kcal_per_mol": 0.00}
{"conformer": "2", "shape": "C2-C3-C4-N5 -67°; C3-C4-N5-H14 69°; C3-C4-N8-C9 177°", "energy_above_the_lowest_kcal_per_mol": 0.23}
{"conformer": "3", "shape": "C2-C3-C4-N5 60°; C3-C4-N5-H14 -174°; C3-C4-N8-C9 69°", "energy_above_the_lowest_kcal_per_mol": 0.32}
{"conformer": "4", "shape": "C2-C3-C4-N5 63°; C3-C4-N5-H14 -48°; C3-C4-N8-C9 179°", "energy_above_the_lowest_kcal_per_mol": 0.93}
{"conformer": "5", "shape": "C2-C3-C4-N5 177°; C3-C4-N5-H14 -180°; C3-C4-N8-C9 -51°", "energy_above_the_lowest_kcal_per_mol": 1.99}

C#CC[C@](N)(C#N)[S@](C)=O:

{"conformer": "1", "shape": "C2-C3-C4-N5 62°; C3-C4-N5-H14 -39°; C3-C4-S8-C9 175°", "energy_above_the_lowest_kcal_per_mol": 0.00}
{"conformer": "2", "shape": "C2-C3-C4-N5 158°; C3-C4-N5-H14 -179°; C3-C4-S8-C9 59°", "energy_above_the_lowest_kcal_per_mol": 0.10}
{"conformer": "3", "shape": "C2-C3-C4-N5 -54°; C3-C4-N5-H14 58°; C3-C4-S8-C9 165°", "energy_above_the_lowest_kcal_per_mol": 0.15}
{"conformer": "4", "shape": "C2-C3-C4-N5 57°; C3-C4-N5-H14 62°; C3-C4-S8-C9 56°", "energy_above_the_lowest_kcal_per_mol": 1.03}
{"conformer": "5", "shape": "C2-C3-C4-N5 -169°; C3-C4-N5-H14 165°; C3-C4-S8-C9 -51°; hydrogen bond N5-H···O10 2.16 Å", "energy_above_the_lowest_kcal_per_mol": 1.18}

C#CC[C@](N)(F)C#N:

{"conformer": "1", "shape": "C2-C3-C4-N5 55°; C3-C4-N5-H12 -55°", "energy_above_the_lowest_kcal_per_mol": 0.00}
{"conformer": "2", "shape": "C2-C3-C4-N5 -63°; C3-C4-N5-H12 -54°", "energy_above_the_lowest_kcal_per_mol": 1.71}
{"conformer": "3", "shape": "C2-C3-C4-N5 47°; C3-C4-N5-H12 126°", "energy_above_the_lowest_kcal_per_mol": 3.73}
{"conformer": "4", "shape": "C2-C3-C4-N5 178°; C3-C4-N5-H12 173°", "energy_above_the_lowest_kcal_per_mol": 4.41}

C#CCC[C@](N)(C#N)C1CCC1:

{"conformer": "1", "shape": "C2-C3-C4-C5 -67°; C3-C4-C5-N6 75°; C4-C5-N6-H18 -178°; C4-C5-C9-C10 68°", "energy_above_the_lowest_kcal_per_mol": 0.00}
{"conformer": "2", "shape": "C2-C3-C4-C5 178°; C3-C4-C5-N6 60°; C4-C5-N6-H18 -70°; C4-C5-C9-C10 66°", "energy_above_the_lowest_kcal_per_mol": 0.13}
{"conformer": "3", "shape": "C2-C3-C4-C5 173°; C3-C4-C5-N6 -63°; C4-C5-N6-H18 -65°; C4-C5-C9-C10 61°", "energy_above_the_lowest_kcal_per_mol": 0.50}
{"conformer": "4", "shape": "C2-C3-C4-C5 -70°; C3-C4-C5-N6 73°; C4-C5-N6-H18 -50°; C4-C5-C9-C10 -169°", "energy_above_the_lowest_kcal_per_mol": 0.99}
{"conformer": "5", "shape": "C2-C3-C4-C5 -178°; C3-C4-C5-N6 60°; C4-C5-N6-H18 65°; C4-C5-C9-C10 67°", "energy_above_the_lowest_kcal_per_mol": 1.25}